# Isomers of C5H10NP (calculated, gas phase, 298.15 K, from a machine-learned potential, ±0.7 kJ/mol)

isomer: ΔH relative to the lowest isomer listed (kJ/mol)
- CP(C)/C=C/C=N: 0
- CP(C)/C=C\C=N: 1